Enthalpies of homolysis (calculated, gas phase, 298.15 K, machine-learned potential, ±0.5 kcal/mol):

CC(=O)Nc1cnc(CN)cn1

bond: radicals formed; enthalpy of homolysis (kcal/mol)
C-N: [CH2]c1cnc(NC(C)=O)cn1 + [NH2] (amino radical); 73.9
C-H: CC(=O)Nc1cnc([CH]N)cn1 + [H] (hydrogen atom); 76.0
C-N: C[C]=O (acetyl radical) + [NH]c1cnc(CN)cn1; 85.7
C-C: [CH3] (methyl radical) + NCc1cnc(N[C]=O)cn1; 89.2
C-C: CC(=O)Nc1cn[c]cn1 + [CH2]N; 93.6
C-H: [CH2]C(=O)Nc1cnc(CN)cn1 + [H] (hydrogen atom); 98.3
N-H: CC(=O)Nc1cnc(C[NH])cn1 + [H] (hydrogen atom); 99.9
N-H: CC(=O)[N]c1cnc(CN)cn1 + [H] (hydrogen atom); 103.3
C-H: CC(=O)Nc1cnc(CN)[c]n1 + [H] (hydrogen atom); 107.8
C-H: CC(=O)Nc1[c]nc(CN)cn1 + [H] (hydrogen atom); 108.7
C-N: CC([NH])=O + NCc1cn[c]cn1; 110.0

CC(=O)Nc1cnc(Cl)cn1

C-N: C[C]=O (acetyl radical) + [NH]c1cnc(Cl)cn1; 85.7
C-C: [CH3] (methyl radical) + O=[C]Nc1cnc(Cl)cn1; 89.6
C-Cl: CC(=O)Nc1cn[c]cn1 + [Cl] (chlorine atom); 93.1
C-H: [CH2]C(=O)Nc1cnc(Cl)cn1 + [H] (hydrogen atom); 98.0
N-H: CC(=O)[N]c1cnc(Cl)cn1 + [H] (hydrogen atom); 103.5
C-H: CC(=O)Nc1cnc(Cl)[c]n1 + [H] (hydrogen atom); 109.2
C-H: CC(=O)Nc1[c]nc(Cl)cn1 + [H] (hydrogen atom); 109.8
C-N: CC([NH])=O + Clc1cn[c]cn1; 111.0

CC(=O)Nc1cnc(F)cn1

C-N: C[C]=O (acetyl radical) + [NH]c1cnc(F)cn1; 85.8
C-C: [CH3] (methyl radical) + O=[C]Nc1cnc(F)cn1; 89.6
C-H: [CH2]C(=O)Nc1cnc(F)cn1 + [H] (hydrogen atom); 98.0
N-H: CC(=O)[N]c1cnc(F)cn1 + [H] (hydrogen atom); 103.5
C-H: CC(=O)Nc1cnc(F)[c]n1 + [H] (hydrogen atom); 109.0
C-H: CC(=O)Nc1[c]nc(F)cn1 + [H] (hydrogen atom); 110.4
C-N: CC([NH])=O + Fc1cn[c]cn1; 111.0
C-F: CC(=O)Nc1cn[c]cn1 + [F] (fluorine atom); 125.2

CC(=O)Nc1cnc(N)cn1

C-N: C[C]=O (acetyl radical) + [NH]c1cnc(N)cn1; 81.7
C-C: [CH3] (methyl radical) + Nc1cnc(N[C]=O)cn1; 88.8
N-H: CC(=O)Nc1cnc([NH])cn1 + [H] (hydrogen atom); 91.8
C-H: [CH2]C(=O)Nc1cnc(N)cn1 + [H] (hydrogen atom); 97.8
N-H: CC(=O)[N]c1cnc(N)cn1 + [H] (hydrogen atom); 98.2
C-N: CC(=O)Nc1cn[c]cn1 + [NH2] (amino radical); 104.8
C-H: CC(=O)Nc1cnc(N)[c]n1 + [H] (hydrogen atom); 106.7
C-H: CC(=O)Nc1[c]nc(N)cn1 + [H] (hydrogen atom); 109.4
C-N: CC([NH])=O + Nc1cn[c]cn1; 110.1

CC(=O)Nc1cnc(NC(C)=O)cn1

C-N: C[C]=O (acetyl radical) + CC(=O)Nc1cnc([NH])cn1; 84.3
C-C: [CH3] (methyl radical) + CC(=O)Nc1cnc(N[C]=O)cn1; 89.2
C-H: [CH2]C(=O)Nc1cnc(NC(C)=O)cn1 + [H] (hydrogen atom); 97.9
N-H: CC(=O)[N]c1cnc(NC(C)=O)cn1 + [H] (hydrogen atom); 101.4
C-H: CC(=O)Nc1[c]nc(NC(C)=O)cn1 + [H] (hydrogen atom); 109.7
C-N: CC([NH])=O + CC(=O)Nc1cn[c]cn1; 110.8

CC(=O)Nc1cnc(OC(C)=O)cn1

C-O: CC(=O)Nc1cnc([O])cn1 + C[C]=O (acetyl radical); 75.5
C-N: C[C]=O (acetyl radical) + CC(=O)Oc1cnc([NH])cn1; 85.7
C-C: [CH3] (methyl radical) + CC(=O)Oc1cnc(N[C]=O)cn1; 89.3
C-C: CC(=O)Nc1cnc(O[C]=O)cn1 + [CH3] (methyl radical); 93.4
C-H: [CH2]C(=O)Nc1cnc(OC(C)=O)cn1 + [H] (hydrogen atom); 98.0
C-O: CC(=O)Nc1cn[c]cn1 + CC([O])=O; 98.3
C-H: [CH2]C(=O)Oc1cnc(NC(C)=O)cn1 + [H] (hydrogen atom); 98.6
N-H: CC(=O)[N]c1cnc(OC(C)=O)cn1 + [H] (hydrogen atom); 100.8
C-H: CC(=O)Nc1cnc(OC(C)=O)[c]n1 + [H] (hydrogen atom); 108.8
C-H: CC(=O)Nc1[c]nc(OC(C)=O)cn1 + [H] (hydrogen atom); 109.9
C-N: CC([NH])=O + CC(=O)Oc1cn[c]cn1; 110.8